Calculated enthalpies of isomers of C13H18FN5O3 (gas phase, 298.15 K, from a machine-learned potential, ±4 kJ/mol):

{"isomer": "Cc1cocc1C[C@@H](N)c1c(NN)ncc(N(O)CO)c1F", "delta_h_relative_to_the_lowest_isomer_listed_kj_per_mol": 367}
{"isomer": "COC(=O)[C@@H]1CCN[C@H](CNc2cnc(F)c(C(N)=O)n2)C1", "delta_h_relative_to_the_lowest_isomer_listed_kj_per_mol": 0}